# Geometry (computed, gas phase, Å, at the energy minimum)

## O=C(NCC(F)(F)F)OCBr, C4H5BrF3NO2

Rotational constants (GHz): 1.288, 0.415, 0.354

16
O=C(NCC(F)(F)F)OCBr C4H5BrF3NO2
C -1.0727 -2.2145 0.9302
C 1.2951 0.8472 -0.3469
H 1.5993 -0.1879 -0.4557
F 1.5469 1.1774 -2.6523
F 0.3026 2.5845 -1.5860
H -0.5377 -3.1509 0.8627
C -0.4908 0.0258 1.1725
N 0.3862 0.9808 0.7591
Br -2.4692 -2.2730 -0.4178
O -0.1554 -1.1929 0.6604
C 0.6714 1.2981 -1.6515
H -1.5671 -2.0639 1.8811
O -1.4067 0.2156 1.9272
F -0.4106 0.5875 -1.9590
H 0.1300 1.9066 1.0551
H 2.1786 1.4594 -0.1792

## O=C(NCC(F)(F)F)OC[N+](=O)[O-], C4H5F3N2O4

Rotational constants (GHz): 2.563, 0.304, 0.303

18
O=C(NCC(F)(F)F)OC[N+](=O)[O-] C4H5F3N2O4
C 0.2918 0.1848 -0.1527
O 1.4035 -0.0714 0.2263
N 1.6342 0.9235 -2.7503
F -0.7288 -0.0084 3.0152
N -0.8495 -0.4395 0.2042
H -1.4284 -2.3424 0.8448
H 1.9469 1.8745 -0.9255
O 1.1122 -0.1519 -2.9597
H -1.7112 -0.1207 -0.1995
F -2.6848 -0.6161 2.3532
H 0.8220 2.7184 -2.0551
O 2.5631 1.4176 -3.3642
C -1.4164 -1.0249 2.4998
F -1.4116 -2.0219 3.3854
O -0.0009 1.1939 -1.0347
C 1.1130 1.7744 -1.6121
C -0.8417 -1.4897 1.1803
H 0.1866 -1.8005 1.3443

## O=C(NCC(F)(F)F)OCc1ccccc1, C10H10F3NO2

Rotational constants (GHz): 1.566, 0.196, 0.191

26
O=C(NCC(F)(F)F)OCc1ccccc1 C10H10F3NO2
H -0.9886 1.8924 -1.1402
F 1.2114 -1.3993 4.7387
O -0.2130 1.1794 1.2334
C 0.3423 -0.4039 4.5059
C 0.6896 -0.4750 -2.8793
H -0.0385 -1.4816 -4.6275
H 0.9014 -1.6507 2.0203
H -1.1813 0.1406 3.1357
H 2.4519 0.5738 -1.1914
F -0.4237 -0.2773 5.5925
C 0.4296 0.4772 -1.8947
H -2.1898 -0.2598 -4.6481
F 1.0506 0.7144 4.3678
C -1.7233 0.8985 -2.9020
H -2.6611 1.4356 -2.9104
C -0.5082 -0.6981 3.2906
H 1.3541 1.7484 -0.4278
C 0.4067 0.1428 1.2035
C -0.2496 -0.7428 -3.8675
C 1.4439 0.7397 -0.8220
C -0.7837 1.1638 -1.9119
C -1.4586 -0.0551 -3.8789
H 1.6329 -1.0058 -2.8712
O 1.3113 -0.1980 0.2683
N 0.2822 -0.8660 2.1095
H -1.0886 -1.5931 3.5068

## O=C(NCCO)OCC1CC1, C7H13NO3

Rotational constants (GHz): 3.663, 0.415, 0.388

24
O=C(NCCO)OCC1CC1 C7H13NO3
C -1.3208 1.9503 -2.7831
H 0.2617 -3.8028 1.1221
N -0.0628 -1.8455 0.6317
C -1.3437 2.1088 -1.2915
C 1.1397 -2.6327 2.6869
H 1.7300 -2.9420 0.6530
O 1.3706 -0.0880 0.8570
H 1.4106 -3.5910 3.1302
H 0.2446 -2.2650 3.2012
H 0.0319 3.6053 -2.1807
O 2.2409 -1.7803 2.8865
H -0.1463 1.9696 0.4907
O -0.5625 0.1067 -0.2971
H -2.3141 2.1247 -0.8161
H 2.1202 -1.0202 2.3006
H -1.7242 4.0741 -2.2530
C -0.9983 3.2816 -2.1652
H -0.9063 -2.1243 0.1666
C 0.3381 -0.5733 0.4315
H -0.5054 1.3822 -3.2060
C 0.7997 -2.8614 1.2186
H 0.7087 1.5803 -1.0034
C -0.2477 1.4996 -0.4865
H -2.2647 1.8436 -3.2940

## O=C(NCCO)OCCc1ccccc1, C11H15NO3

Rotational constants (GHz): 0.705, 0.623, 0.414

30
O=C(NCCO)OCCc1ccccc1 C11H15NO3
O -0.4938 1.3625 1.8418
C -0.6300 -2.5499 -0.8682
H -0.1119 2.3692 -1.0864
C -2.5661 0.8247 -0.6092
C 2.6386 -0.2849 0.7957
H 2.9913 1.5983 1.7966
C 2.1521 0.9739 1.4973
C 1.3733 -1.2408 -1.1617
H -2.4739 2.5441 0.6716
C -2.0703 2.2225 -0.2872
C 1.5072 -1.0941 0.2174
N -0.6253 2.3018 -0.2261
O -2.0905 0.4046 -1.8802
H 3.2003 -0.8790 1.5204
H 1.5473 0.7422 2.3705
H -1.4541 -3.1104 -1.2861
H 3.3282 -0.0079 -0.0019
C 0.0305 1.7574 0.8242
C 0.5503 -1.6818 1.0470
H -2.2470 0.1350 0.1737
C 0.3172 -1.9693 -1.7051
H -1.3881 -0.2342 -1.7386
H 2.1031 -0.7833 -1.8169
O 1.3664 1.7459 0.5851
H -1.2435 -2.8471 1.1687
H -3.6567 0.8308 -0.6396
H 0.2359 -2.0823 -2.7775
H 0.6256 -1.5613 2.1198
C -0.5099 -2.4021 0.5114
H -2.4060 2.9154 -1.0567

## O=C(NCCO)OCF, C4H8FNO3

Rotational constants (GHz): 4.023, 0.790, 0.714

17
O=C(NCCO)OCF C4H8FNO3
H 1.8944 0.0692 -1.1401
C 1.7742 0.2906 -0.0784
H -2.9933 -0.7110 -0.1560
H 2.5442 2.2767 0.0425
N 0.7143 -0.5333 0.4894
O -0.9992 0.2315 -0.8039
H 2.6863 -0.0052 0.4363
H 1.1473 1.9825 1.0824
C -0.5435 -0.5263 0.0244
O 0.7936 2.3754 -0.9282
C 1.5697 1.7921 0.0895
C -2.5765 -1.6601 0.1639
F -2.5531 -2.5023 -0.9116
O -1.2772 -1.4960 0.6471
H 0.0069 1.8265 -1.0388
H -3.1393 -2.1360 0.9593
H 0.9512 -1.2744 1.1222